## Calculated enthalpies of isomers of C5H6N8O (gas phase, 298.15 K, ±0.2 kcal/mol)

isomer: enthalpy above the lowest of these (kcal/mol)
NCc1nc(/N=N/c2nnno2)c[nH]1: 0.0
NCc1nc(/N=N\c2nnno2)c[nH]1: 4.8